Calculated bonds broken and formed (gas phase, 298.15 K, bond dissociation enthalpies in kJ/mol, from a machine-learned potential, ±2 kJ/mol)

CC(=O)Nc1ccc(Cl)cn1 + [H][H] -> CC=O + Nc1ccc(Cl)cn1; broken C-N in CC(=O)Nc1ccc(Cl)cn1 363, H-H in [H][H] 435; formed C-H in CC=O 373, N-H in Nc1ccc(Cl)cn1 395; ΔH 798 - 768 = 30 kJ/mol